Calculated reaction enthalpies from bond strengths (gas phase, 298.15 K, bond dissociation enthalpies in kJ/mol, ±3 kJ/mol)

c1ccc(-c2ccc(-c3ccccc3)[nH]2)cc1 + chlorine, ClCl -> Clc1ccccc1-c1ccc(-c2ccccc2)[nH]1 + hydrogen chloride, Cl; broken C-H in c1ccc(-c2ccc(-c3ccccc3)[nH]2)cc1 466, Cl-Cl in chlorine, ClCl 242; formed C-Cl in Clc1ccccc1-c1ccc(-c2ccccc2)[nH]1 397, H-Cl in hydrogen chloride, Cl 431; ΔH 708 - 828 = -120 kJ/mol

C#CCc1cc(-c2ccncc2)[nH]n1 + hydrogen chloride, Cl -> Clc1cc(-c2ccncc2)[nH]n1 + propyne, C#CC; broken C-C in C#CCc1cc(-c2ccncc2)[nH]n1 407, Cl-H in hydrogen chloride, Cl 431; formed C-Cl in Clc1cc(-c2ccncc2)[nH]n1 417, C-H in propyne, C#CC 383; ΔH 838 - 800 = 38 kJ/mol